Computed isomers (isolated molecules, 298.15 K)

C7H15NO2Si (±0.9 kJ/mol)

isomer	ΔH relative to the lowest isomer listed (kJ/mol)
CO/C(C[SiH3])=N/CCC(C)=O	0
CO/C(C[SiH3])=N\CCC(C)=O	13

C10H18O (±2 kJ/mol)

isomer	ΔH relative to the lowest isomer listed (kJ/mol)
CC[C@@H]1CC[C@@H](C(C)=O)CC1	0
CC(=O)C/C=C(\C)C(C)(C)C	69
CC(C)[C@H]1CCC=C1CCO	76
CO[C@@H]1CC[C@@H](C2CC2)CC1	139
CC(C)(C)/C=C(\O)CC1CC1	152

C6H10N2O5 (±2 kJ/mol)

isomer	ΔH relative to the lowest isomer listed (kJ/mol)
COC(=O)CNC(=O)OCC(N)=O	0
COC(=O)CNC(=O)[C@H](N)C(=O)O	2
CC(=O)NCOC(=O)[C@H](N)C(=O)O	4
COC(=O)[C@H](NNC(C)=O)C(=O)O	110
COC(=O)C/C(=N\C[N+](=O)[O-])OC	422

C7H11N3S (±2 kJ/mol)

isomer	ΔH relative to the lowest isomer listed (kJ/mol)
CS[C@H]1CNc2nc[nH]c2C1	0
CSc1cncnc1N(C)C	36
CN(C)CSc1ccncn1	50
C1CCSc2nn[nH]c2CC1	81
C1CCc2nn[nH]c2CSC1	84
CN(C)[C@H]1Cc2nnsc2C1	132
CSc1nnccc1N(C)C	137
CCN(C)[C@H]1Cc2snnc21	263

C8H15NO3S (±1 kJ/mol)

isomer	ΔH relative to the lowest isomer listed (kJ/mol)
CC(C)(C)/C=N/C(=O)CS(C)(=O)=O	0
CC(C)(C)/C=N\C(=O)CS(C)(=O)=O	18

C16H28N4O (±1.3 kJ/mol)

isomer	ΔH relative to the lowest isomer listed (kJ/mol)
C#C[C@]1(C[C@H](CC)C[C@H]2CCNC2)O[C@]2(NC)NCN[C@@H]21	0
C#C[C@]1(C[C@H](CC)C[C@@H]2CCNC2)O[C@@]2(NC)NCN[C@H]21	15